**Proton affinities, computed (gas phase, 298.15 K, from a machine-learned potential, ±0.5 kcal/mol)**

NC(=O)NC(=S)NCCl:

ion formed	atom	proton affinity (kcal/mol)
NC(=O)NC(=[SH+])NCCl	S	211.8
NC(=[OH+])NC(=S)NCCl	O	208.7

COC(=O)CC(=O)CC1CC1:

ion formed	atom	proton affinity (kcal/mol)
COC(=[OH+])CC(=O)CC1CC1	O	211.6
COC(=O)CC(=[OH+])CC1CC1	O	203.7

CN(C)C(N)(C#N)Cc1ccc(C(F)(F)F)cc1:

ion formed	atom	proton affinity (kcal/mol)
C[NH+](C)C(N)(C#N)Cc1ccc(C(F)(F)F)cc1	N	221.2
CN(C)C([NH3+])(C#N)Cc1ccc(C(F)(F)F)cc1	N	210.7
CN(C)C(N)(C#[NH+])Cc1ccc(C(F)(F)F)cc1	N	193.1

COCOC(=O)C(O)C(C)C:

ion formed	atom	proton affinity (kcal/mol)
COCOC(=[OH+])C(O)C(C)C	O	204.3
C[OH+]COC(=O)C(O)C(C)C	O	192.2
COC[OH+]C(=O)C(O)C(C)C	O	185.2